**Proton affinities, calculated (gas phase, 298.15 K, ±2 kJ/mol)**

**NCc1ccc(C(=O)O)nn1**

| ion formed | atom | proton affinity (kJ/mol) |
| --- | --- | --- |
| NCc1ccc(C(=O)O)n[nH+]1 | N | 932.5 |
| NCc1ccc(C(=O)O)[nH+]n1 | N | 918.4 |
| [NH3+]Cc1ccc(C(=O)O)nn1 | N | 905.5 |
| NCc1ccc(C(O)=[OH+])nn1 | O | 837.6 |

**NCc1ccc(C(N)=O)nn1**

| ion formed | atom | proton affinity (kJ/mol) |
| --- | --- | --- |
| NCc1ccc(C(N)=O)n[nH+]1 | N | 947.1 |
| NCc1ccc(C(N)=O)[nH+]n1 | N | 922.6 |
| NC(=O)c1ccc(C[NH3+])nn1 | N | 921.0 |
| NCc1ccc(C(N)=[OH+])nn1 | O | 886.3 |

**NCc1ccc(C=O)nn1**

| ion formed | atom | proton affinity (kJ/mol) |
| --- | --- | --- |
| NCc1ccc(C=O)n[nH+]1 | N | 939.4 |
| [NH3+]Cc1ccc(C=O)nn1 | N | 914.9 |
| NCc1ccc(C=O)[nH+]n1 | N | 914.0 |
| NCc1ccc(C=[OH+])nn1 | O | 829.1 |